Calculated proton affinities (isolated molecules, 298.15 K, from a machine-learned potential, ±0.5 kcal/mol)

COC1CCCC(OC)N1

ion formed	atom	proton affinity (kcal/mol)
COC1CCCC(OC)[NH2+]1	N	227.1

CC#CCC(O)(O)C(C)C

ion formed	atom	proton affinity (kcal/mol)
CC#CCC(O)([OH2+])C(C)C	O	198.7